Calculated bond dissociation enthalpies of O=S(=O)(CCO)NCc1ccccc1 (isolated molecules, 298.15 K, machine-learned potential, ±0.03 eV)

bond,radicals formed,bond dissociation enthalpy (eV)
C-H,O=S(=O)(CCO)NCc1[c]cccc1 + hydrogen atom ([H]),4.937
C-H,O=S(=O)(CCO)NCc1cc[c]cc1 + hydrogen atom ([H]),4.903
C-H,O=S(=O)(CCO)NCc1c[c]ccc1 + hydrogen atom ([H]),4.901
O-H,[O]CCS(=O)(=O)NCc1ccccc1 + hydrogen atom ([H]),4.687
C-H,O=S(=O)([CH]CO)NCc1ccccc1 + hydrogen atom ([H]),4.442
N-H,O=S(=O)(CCO)[N]Cc1ccccc1 + hydrogen atom ([H]),4.428
C-C,[CH2]NS(=O)(=O)CCO + phenyl radical ([c]1ccccc1),4.329
C-O,[CH2]CS(=O)(=O)NCc1ccccc1 + hydroxyl radical ([OH]),4.152
C-H,O=S(=O)(C[CH]O)NCc1ccccc1 + hydrogen atom ([H]),4.073
C-C,[CH2]S(=O)(=O)NCc1ccccc1 + [CH2]O,3.980
C-H,O=S(=O)(CCO)N[CH]c1ccccc1 + hydrogen atom ([H]),3.695
C-N,[NH]S(=O)(=O)CCO + benzyl radical ([CH2]c1ccccc1),3.380
C-S,O=[S](=O)NCc1ccccc1 + [CH2]CO,3.355
N-S,O=[S](=O)CCO + [NH]Cc1ccccc1,3.336